**Conformers of CC(=O)Oc1ccc(S(C)(=O)=O)nc1, calculated (gas phase, atoms numbered as in the SMILES, hydrogens last, ±0.4 kJ/mol)**

conformer	shape	relative energy (kJ/mol)
1	C1-C2-O4-C5 -180°; C2-O4-C5-C6 125°; C7-C8-S9-C10 -133°	0.00
2	C1-C2-O4-C5 180°; C2-O4-C5-C6 51°; C7-C8-S9-C10 134°	0.17
3	C1-C2-O4-C5 -180°; C2-O4-C5-C6 96°; C7-C8-S9-C10 173°	5.51